## Geometry and vibrations, computed (isolated molecules, Å, at the energy minimum)

### C[Si](C)(C)c1cc(-c2cccs2)on1, C10H13NOSSi

27
C10H13NOSSi
C -3.41 -1.50 0.58
Si -2.28 -0.72 -0.67
C -2.99 0.87 -1.34
C -1.90 -1.89 -2.07
C -0.65 -0.30 0.18
C 0.52 0.31 -0.36
C 1.38 0.36 0.70
C 2.73 0.85 0.85
C 3.51 0.84 1.98
C 4.79 1.41 1.77
C 4.96 1.84 0.48
S 3.57 1.56 -0.48
O 0.81 -0.16 1.79
N -0.49 -0.58 1.45
H -4.36 -1.76 0.13
H -3.60 -0.82 1.41
H -2.96 -2.41 1.00
H -3.22 1.56 -0.53
H -2.29 1.36 -2.01
H -3.91 0.68 -1.89
H -1.17 -1.46 -2.76
H -1.50 -2.83 -1.70
H -2.81 -2.11 -2.64
H 0.70 0.65 -1.36
H 3.16 0.44 2.92
H 5.55 1.50 2.53
H 5.83 2.31 0.05

Harmonic vibrations (cm^-1): 10, 31, 61, 62, 116, 131, 138, 160, 170, 177, 193, 195, 249, 281, 308, 352, 406, 471, 493, 576, 641, 657, 659, 681, 696, 711, 711, 713, 765, 776, 777, 800, 856, 856, 868, 869, 871, 893, 923, 935, 989, 1050, 1071, 1100, 1148, 1257, 1291, 1292, 1299, 1302, 1364, 1402, 1438, 1455, 1458, 1460, 1466, 1470, 1476, 1477, 1543, 1642, 3028, 3028, 3035, 3110, 3111, 3116, 3117, 3119, 3127, 3222, 3235, 3257, 3259
Zero-point energy: 5.607 eV
Entropy at 298.15 K (vibrations below 60 cm^-1 counted as 60): 532.4 J/(mol K)
Rotational constants (GHz): 1.476, 0.241, 0.222

### CCOC1([N+](=O)[O-])CCCCC1, C8H15NO3

27
C8H15NO3
C -1.97 -0.24 -2.68
C -1.72 -0.24 -1.19
O -0.43 0.34 -0.99
C -0.10 0.74 0.28
N -0.89 2.04 0.62
O -0.78 2.47 1.76
O -1.54 2.57 -0.27
C 1.37 1.14 0.27
C 2.25 -0.10 0.10
C 1.95 -1.14 1.17
C 0.47 -1.51 1.18
C -0.40 -0.28 1.38
H -2.92 -0.72 -2.90
H -1.99 0.78 -3.05
H -1.18 -0.78 -3.20
H -2.48 0.35 -0.68
H -1.73 -1.26 -0.80
H 1.52 1.85 -0.54
H 1.59 1.63 1.22
H 3.29 0.20 0.13
H 2.06 -0.53 -0.89
H 2.22 -0.74 2.15
H 2.56 -2.03 1.01
H 0.26 -2.23 1.97
H 0.22 -2.00 0.23
H -1.46 -0.53 1.38
H -0.18 0.19 2.34

Harmonic vibrations (cm^-1): 46, 51, 124, 145, 172, 202, 248, 255, 290, 302, 371, 376, 397, 416, 495, 510, 573, 701, 707, 796, 818, 832, 846, 864, 903, 926, 937, 958, 1022, 1052, 1062, 1094, 1104, 1127, 1144, 1185, 1186, 1219, 1269, 1293, 1314, 1319, 1336, 1368, 1372, 1375, 1392, 1393, 1406, 1410, 1440, 1484, 1491, 1492, 1494, 1500, 1508, 1513, 1525, 1604, 3024, 3030, 3038, 3049, 3051, 3058, 3068, 3084, 3084, 3090, 3096, 3116, 3123, 3131, 3142
Zero-point energy: 6.382 eV
Entropy at 298.15 K (vibrations below 60 cm^-1 counted as 60): 444.9 J/(mol K)
Rotational constants (GHz): 1.146, 0.857, 0.630

### CS(=O)(=O)/C(=C/CCl)C1CC1, C7H11ClO2S

22
C7H11ClO2S
C 0.72 -2.01 -1.63
S 1.47 -1.45 -0.14
O 1.46 -2.55 0.78
O 2.70 -0.80 -0.48
C 0.39 -0.17 0.48
C -0.22 -0.44 1.64
C -1.01 0.53 2.44
Cl -2.77 0.21 2.26
C 0.40 1.08 -0.31
C -0.41 1.17 -1.59
C -0.80 1.99 -0.40
H 1.36 -2.81 -2.00
H 0.68 -1.20 -2.35
H -0.27 -2.40 -1.41
H -0.12 -1.44 2.04
H -0.79 0.42 3.49
H -0.84 1.56 2.13
H 1.37 1.55 -0.36
H -1.05 0.34 -1.83
H 0.05 1.66 -2.43
H -1.71 1.70 0.11
H -0.60 3.05 -0.42

Harmonic vibrations (cm^-1): 41, 59, 88, 112, 158, 184, 222, 241, 251, 295, 322, 334, 399, 465, 484, 544, 604, 698, 721, 778, 806, 838, 878, 912, 934, 971, 975, 978, 1025, 1062, 1095, 1110, 1138, 1151, 1175, 1212, 1219, 1233, 1289, 1345, 1348, 1374, 1431, 1459, 1467, 1474, 1501, 1516, 1700, 3064, 3111, 3147, 3152, 3166, 3174, 3176, 3188, 3191, 3237, 3250
Zero-point energy: 4.741 eV
Entropy at 298.15 K (vibrations below 60 cm^-1 counted as 60): 457.3 J/(mol K)
Rotational constants (GHz): 1.248, 0.546, 0.446